Geometry (calculated, gas phase, Å, at the energy minimum):

40
C13H21F3N2S
C -1.561 2.253 -0.228
C -1.579 -1.257 0.485
F 2.532 0.591 -2.420
H -2.069 3.208 -0.354
H 0.382 5.063 1.952
H -1.062 4.781 0.971
H -0.613 -3.981 2.219
H -2.069 -1.772 -0.343
H -1.928 1.793 0.689
H 1.868 -2.361 -2.284
C -1.694 -2.082 1.818
H 0.154 -2.769 -2.067
H 0.270 -2.539 2.735
F 0.858 -0.144 -3.547
C -0.388 -2.946 1.968
C -0.056 -1.262 0.314
C -0.056 2.465 -0.146
H -1.796 -1.399 2.659
H 1.824 1.472 -0.206
N 0.479 0.302 -1.383
C 0.166 -2.758 0.570
H 2.334 -2.903 0.124
C 1.045 -2.377 -1.574
C 0.840 -1.029 -0.887
F 0.912 1.917 -2.907
C 0.016 4.598 1.039
H 1.371 -4.271 -0.456
H 0.006 2.737 1.859
C 0.771 1.182 -0.202
H 1.834 -0.906 -0.435
H 0.258 3.063 -1.004
H -1.821 1.614 -1.071
H 0.497 5.094 0.197
H -2.019 -0.273 0.587
S 0.575 0.133 1.346
N 0.389 3.191 1.038
H -2.580 -2.715 1.803
C 1.363 -3.198 -0.276
C 1.186 0.666 -2.540
H -0.639 -3.180 -0.046
SMILES: CN[C@H](C)[C@H]1S[C@]23CCC[C@@H]2CC[C@H]3N1C(F)(F)F

40
C13H21F3N2S
C -2.635 0.137 -0.260
F -2.846 -1.120 0.192
S 0.650 -1.283 -0.165
H -1.057 2.143 -2.143
C -0.492 -1.807 2.284
H -1.072 -1.399 3.115
C 1.694 1.091 1.631
C -1.198 1.159 -3.914
H 2.545 -1.337 3.581
H -1.893 1.924 -4.253
H 0.691 -0.745 -3.615
N -0.429 1.702 -2.801
H -1.046 -0.826 -1.810
H 2.280 0.821 0.753
C 1.279 -0.049 -3.014
H 1.804 0.626 -3.687
H 2.625 -1.685 1.856
C -0.708 0.631 1.094
H -1.780 0.261 -3.677
C -0.430 -0.191 -1.175
H 1.048 1.332 -1.411
H 0.041 2.440 2.023
H 0.425 2.351 0.319
C 0.398 0.751 -2.069
C 0.050 -0.654 1.448
H 0.688 0.181 3.256
H 2.013 -0.624 -2.454
C 0.360 1.762 1.231
H 2.299 1.737 2.265
H -0.536 0.925 -4.745
C 1.188 -0.153 2.334
H 0.688 -2.809 3.837
F -3.131 0.174 -1.498
H -1.517 0.802 1.801
H 1.041 -3.363 2.213
F -3.380 0.937 0.504
C 1.951 -1.422 2.673
H -1.125 -2.490 1.725
N -1.294 0.548 -0.249
C 0.810 -2.479 2.807
SMILES: CN[C@H](C)[C@H]1S[C@@]23CCC[C@H]2CC[C@H]3N1C(F)(F)F

56
C18H35N3
H -2.518 0.446 -0.339
H 0.981 3.346 0.333
H -2.563 1.151 2.604
C -2.026 0.764 1.726
C -3.215 2.436 0.129
H 0.494 -5.819 0.433
H -2.674 -1.174 1.839
H 1.864 2.767 -1.757
C 1.024 -3.060 0.226
C 0.775 2.772 -1.733
C -0.683 1.494 1.678
C -2.269 3.078 -0.895
H -1.273 5.471 -1.665
C 0.902 -1.611 -0.163
N -1.790 -0.680 1.833
H 1.433 -1.449 -1.107
H -3.261 3.063 1.026
H 4.408 -5.622 0.395
C 0.354 -5.451 -0.583
H -0.488 0.804 -0.357
H 2.502 -0.995 1.117
H -3.880 0.493 0.748
H -2.027 2.343 -1.669
H -0.066 1.093 2.488
H 2.022 0.886 -0.424
H 3.091 -3.239 -0.503
H -2.833 3.867 -1.400
C 1.474 -0.689 0.907
C -0.989 3.729 -0.354
H 0.913 -0.836 1.832
H 0.445 1.857 -2.228
C 0.198 4.021 -2.434
H 0.698 -6.229 -1.266
H 0.492 -3.330 1.134
C 0.081 1.420 0.344
H 2.013 1.365 1.261
C 1.466 0.783 0.512
H 1.116 -3.815 -1.834
H -0.716 -5.320 -0.741
H -0.859 2.539 1.939
C 2.314 -3.785 0.020
H -1.215 4.166 0.622
H 2.092 -4.901 1.689
H -4.216 2.464 -0.304
H -1.335 -0.893 2.712
C -2.930 0.984 0.518
C 0.247 2.808 -0.280
H -0.149 -1.373 -0.332
C -0.480 4.812 -1.310
H 0.259 5.429 -0.794
H 3.014 -6.101 -0.302
C 1.092 -4.156 -0.806
H 0.962 4.604 -2.947
H -0.539 3.731 -3.182
N 3.437 -5.831 0.583
N 2.831 -4.627 1.059
SMILES: C[C@H]1[C@H](CCC[C@H]2C[C@H](N)CCC[C@@H]3CCC[C@@H]32)[C@H]1NN

56
C18H35N3
C -2.655 1.336 -2.830
H -2.890 2.332 -2.438
C 3.102 0.437 5.074
C -3.318 -1.139 -2.417
C 3.051 0.168 1.180
H -1.342 -1.366 -3.225
H 3.943 0.785 1.049
H 1.317 4.128 4.339
C -0.481 0.984 -1.495
H -4.480 0.602 -2.014
C 2.324 1.870 2.997
H 0.609 1.494 3.998
H 3.383 -0.873 1.136
C -1.996 -3.292 -2.517
H -2.676 -3.683 -0.502
H 0.399 1.624 -1.460
C 0.827 -0.434 0.103
H 2.578 0.284 -0.914
C -0.685 -2.869 -0.590
C -1.917 -1.755 -2.388
H -3.121 0.416 -0.947
H 1.151 -1.454 0.323
C -1.149 -1.480 -1.062
C 2.073 0.447 0.042
N -0.521 2.448 -3.443
H -0.732 3.239 -2.844
H 2.217 3.030 5.142
H 2.040 0.387 5.314
C -1.770 -3.807 -1.100
H -1.863 -1.111 -0.316
H -0.955 2.654 -4.336
C 2.467 0.455 2.540
H -1.195 -3.659 -3.161
H 1.798 1.503 0.077
H -3.027 1.318 -3.859
C 3.327 0.950 3.676
H -1.146 1.328 -0.696
H -1.488 -4.859 -1.062
H -0.540 -2.923 0.488
H -3.960 -1.731 -1.756
C -3.425 0.320 -1.991
N 1.109 2.291 3.632
C -1.121 1.235 -2.869
H 0.268 -3.122 -1.067
H -2.941 -3.616 -2.954
H 0.634 -0.772 -2.000
H 4.362 1.136 3.417
H 3.512 -0.566 5.192
C -0.018 -0.446 -1.177
H 0.193 -0.123 0.940
N 1.305 3.193 4.723
H -0.827 0.431 -3.542
H -3.728 -1.255 -3.425
H 3.578 1.078 5.817
H 2.742 2.629 2.346
H 1.658 -0.200 2.848
SMILES: C[C@H]1[C@H](CCC[C@@H]2C[C@H](N)CCC[C@@H]3CCC[C@H]32)[C@H]1NN

56
C18H35N3
N -0.844 -1.454 -3.422
H 2.923 2.188 -3.473
C 0.941 2.357 -1.369
H -1.846 -1.434 -3.274
H 1.576 -1.760 -3.039
H -0.158 -0.022 3.065
C 3.305 2.920 -0.934
H 0.940 0.918 -3.859
C -1.063 0.091 1.117
H -0.996 2.131 -0.590
H 2.276 -0.050 -4.405
H -4.444 -2.207 1.563
N -0.612 -3.195 3.990
C -4.055 -2.631 2.489
C 1.804 0.351 -3.508
H -4.373 -3.673 2.544
C 2.380 1.784 -1.436
C -1.861 -2.500 3.890
C -0.699 -0.681 2.379
H -2.616 -0.495 3.428
H -0.680 -0.907 -4.261
H 0.686 1.325 1.104
H -1.836 0.314 -1.669
H 2.464 0.945 -0.747
C -2.558 -2.507 2.559
C -0.191 1.438 -0.865
C 2.785 1.311 -2.832
C 1.341 -0.794 -2.593
H -0.022 -1.498 2.130
H -2.511 -2.535 4.765
H 3.764 0.829 -2.757
H -1.577 -4.719 4.896
H 1.081 3.392 0.532
H 4.202 3.015 -1.548
H -0.937 -5.065 3.441
C 2.439 4.179 -0.938
H -0.304 -1.483 -1.436
N -0.757 -4.581 4.310
H 2.382 4.597 -1.946
H -1.753 0.904 1.367
C -1.919 -1.241 3.062
H 2.815 4.959 -0.277
H -0.883 1.125 -2.874
H -1.997 -3.009 1.779
C -0.804 0.539 -1.953
H 0.847 -0.152 0.184
H 3.633 2.712 0.087
C -0.159 -0.815 -2.289
H 1.891 -0.753 -1.654
H 0.665 2.678 -2.382
H -4.521 -2.097 3.318
C 0.158 0.665 0.409
H 0.252 4.329 -0.711
C 1.075 3.637 -0.534
H -0.041 -2.792 4.719
H -1.608 -0.578 0.445
SMILES: C[C@H]1[C@H](CCC[C@@H]2C[C@@H](N)CCC[C@H]3CCC[C@@H]32)[C@@H]1NN

19
C8H7BrFNO
C -0.684 -1.972 -1.515
F 0.213 -4.140 -1.425
Br 2.166 -3.783 0.872
H -1.124 4.033 0.884
C -0.603 2.105 0.172
H -1.317 -2.287 -2.332
H 0.728 1.132 1.349
H -0.081 3.138 2.011
C 0.179 -2.891 -0.950
H 1.604 -0.952 1.410
C 1.003 -2.526 0.103
C 0.090 -0.292 0.022
C 0.958 -1.228 0.587
C -0.284 3.351 0.963
H 0.594 3.832 0.531
C -0.738 -0.669 -1.037
H -1.410 0.049 -1.473
N 0.101 0.999 0.575
O -1.395 2.103 -0.748
SMILES: CC(=O)Nc1ccc(F)c(Br)c1